Computed bond strengths (isolated molecules, 298.15 K, machine-learned potential, ±1.9 kJ/mol)

**C#CCC=NCC#C**

bond,radicals formed,bond dissociation enthalpy (kJ/mol)
C-H,[C]#CCC=NCC#C + hydrogen atom ([H]),558.6
C-H,[C]#CCN=CCC#C + hydrogen atom ([H]),558.3
C-C,[C]#C + C#CCN=C[CH2],473.9
C-C,C#CCC=N[CH2] + [C]#C,464.3
C-H,C#CC[C]=NCC#C + hydrogen atom ([H]),414.0
C-H,C#C[CH]C=NCC#C + hydrogen atom ([H]),339.2
C-H,C#C[CH]N=CCC#C + hydrogen atom ([H]),335.3
C-C,C#C[CH2] + [CH]=NCC#C,329.8
C-N,C#CCC=[N] + C#C[CH2],260.4

**C=CC(=O)CCO**

bond,radicals formed,bond dissociation enthalpy (kJ/mol)
C-H,[CH]=CC(=O)CCO + hydrogen atom ([H]),464.7
C-H,C=[C]C(=O)CCO + hydrogen atom ([H]),453.8
O-H,C=CC(=O)CC[O] + hydrogen atom ([H]),449.9
C-C,vinyl radical ([CH]=C) + O=[C]CCO,403.5
C-O,[CH2]CC(=O)C=C + hydroxyl radical ([OH]),403.5
C-H,C=CC(=O)C[CH]O + hydrogen atom ([H]),397.9
C-H,C=CC(=O)[CH]CO + hydrogen atom ([H]),390.7
C-C,C=C[C]=O + [CH2]CO,360.8
C-C,[CH2]C(=O)C=C + [CH2]O,350.1

**FC1Cc2[nH]cnc21**

bond,radicals formed,bond dissociation enthalpy (kJ/mol)
C-H,FC1Cc2[nH][c]nc21 + hydrogen atom ([H]),485.9
C-F,fluorine atom ([F]) + [CH]1Cc2[nH]cnc21,458.7
C-H,F[C]1Cc2[nH]cnc21 + hydrogen atom ([H]),409.9
N-H,FC1CC2=C1N=C[N]2 + hydrogen atom ([H]),399.1
C-H,FC1[CH]c2[nH]cnc21 + hydrogen atom ([H]),386.5

**C=CCN=C**

bond,radicals formed,bond dissociation enthalpy (kJ/mol)
C-H,[CH]=CCN=C + hydrogen atom ([H]),467.1
C-H,C=[C]CN=C + hydrogen atom ([H]),455.6
C-H,[CH]=NCC=C + hydrogen atom ([H]),406.3
C-C,vinyl radical ([CH]=C) + [CH2]N=C,367.1
C-H,C=C[CH]N=C + hydrogen atom ([H]),317.1
C-N,allyl radical ([CH2]C=C) + C=[N],243.6